# Enthalpies of homolysis of O=[N+]([O-])c1ccc(CSCB(O)O)cc1, computed (isolated molecules, 298.15 K, some bonds left out, from a machine-learned potential, ±3 kJ/mol)

| bond | radicals formed | enthalpy of homolysis (kJ/mol) |
| --- | --- | --- |
| C-C | O=[N+]([O-])c1cc[c]cc1 + [CH2]SCB(O)O | 407.1 |
| C-S | [CH2]c1ccc([N+](=O)[O-])cc1 + OB(O)C[S] | 259.2 |
| C-S | O=[N+]([O-])c1ccc(C[S])cc1 + [CH2]B(O)O | 308.8 |
| C-B | [CH2]SCc1ccc([N+](=O)[O-])cc1 + O[B]O | 416.8 |
| B-O | O=[N+]([O-])c1ccc(CSC[B]O)cc1 + [OH] | 635.4 |
| C-H | O=[N+]([O-])c1[c]cc(CSCB(O)O)cc1 + [H] | 483.5 |
| C-H | O=[N+]([O-])c1c[c]c(CSCB(O)O)cc1 + [H] | 475.8 |
| C-H | O=[N+]([O-])c1ccc([CH]SCB(O)O)cc1 + [H] | 348.3 |
| C-H | O=[N+]([O-])c1ccc(CS[CH]B(O)O)cc1 + [H] | 372.6 |
| O-H | [O]B(O)CSCc1ccc([N+](=O)[O-])cc1 + [H] | 471.9 |